**Calculated conformers (gas phase, atoms numbered as in the SMILES, hydrogens last, machine-learned potential, ±0.1 kcal/mol)**

C[Si](C)(C)CNC(=O)CN

conformer: shape, energy above the lowest (kcal/mol)
- 1: C1-Si2-C5-N6 59°; Si2-C5-N6-C7 -94°; C5-N6-C7-O8 -3°; N6-C7-C9-N10 12°; C7-C9-N10-H25 87°, 0.00
- 2: C1-Si2-C5-N6 -179°; Si2-C5-N6-C7 -97°; C5-N6-C7-O8 -1°; N6-C7-C9-N10 -15°; C7-C9-N10-H25 154°; hydrogen bond N6-H···N10 2.17 Å, 0.16
- 3: C1-Si2-C5-N6 -61°; Si2-C5-N6-C7 -99°; C5-N6-C7-O8 0°; N6-C7-C9-N10 -163°; C7-C9-N10-H25 67°, 2.16

CSc1ccnc(CO)c1

- 1: C1-S2-C3-C4 -179°; N6-C7-C8-O9 5°; C7-C8-O9-H18 -6°; hydrogen bond O9-H···N6 1.98 Å, 0.00
- 2: C1-S2-C3-C4 0°; N6-C7-C8-O9 -2°; C7-C8-O9-H18 2°; hydrogen bond O9-H···N6 1.97 Å, 0.24
- 3: C1-S2-C3-C4 -1°; N6-C7-C8-O9 179°; C7-C8-O9-H18 178°, 2.22

C#CC[Si](C)(C)[C@H]1CC[C@@H](P(C)C)[C@]1(N[Si](C)(C)C)OC(F)(F)F

- 1: C2-C3-Si4-C5 -79°; C3-Si4-C7-C8 -67°; C9-C10-P11-C12 -161°; C10-C14-N15-Si16 -111°; C14-N15-Si16-C17 171°, 0.00
- 2: C2-C3-Si4-C5 56°; C3-Si4-C7-C8 59°; C9-C10-P11-C12 -162°; C10-C14-N15-Si16 -117°; C14-N15-Si16-C17 56°, 1.54
- 3: C2-C3-Si4-C5 60°; C3-Si4-C7-C8 59°; C9-C10-P11-C12 -75°; C10-C14-N15-Si16 -115°; C14-N15-Si16-C17 63°, 2.20
- 4: C2-C3-Si4-C5 -60°; C3-Si4-C7-C8 178°; C9-C10-P11-C12 -160°; C10-C14-N15-Si16 -57°; C14-N15-Si16-C17 -155°, 2.40
- 5: C2-C3-Si4-C5 171°; C3-Si4-C7-C8 69°; C9-C10-P11-C12 -95°; C10-C14-N15-Si16 -89°; C14-N15-Si16-C17 -136°, 3.08